Reaction energies, calculated (gas phase, 298.15 K, from a machine-learned potential, ±0.05 eV)

| reaction | type | ΔH (eV) |
| --- | --- | --- |
| CNC(NO)[Si](C)(C)c1cc(C)cc(NC(=O)C2CCCC2)c1 + chlorine, ClCl → CNC(NO)[Si](C)(C)c1cc(C)cc(NC(=O)C2CCCC2)c1Cl + hydrogen chloride, Cl | chlorination of the aromatic ring | -1.275 |
| CNC(NO)[Si](C)(C)c1cc(C)cc(NC(=O)C2CCCC2)c1 + chlorine, ClCl → CNC(NO)[Si](C)(C)c1cc(C)cc(NC(=O)C2CCC(Cl)C2)c1 + hydrogen chloride, Cl | chlorination of a saturated carbon | -1.329 |